# Tautomeric equilibria, computed (isolated molecules, 298.15 K, machine-learned potential, ±0.02 eV)

tautomer A: tautomer B | ΔH (A to B) (eV) | ΔG (A to B) (eV) | B at equilibrium (%)
COC(O)=CC(N)Cc1ccccc1: COC(=O)CC(N)Cc1ccccc1 | -0.953 | -0.993 | >99
COCC(N)CC(=N)O: COCC(N)CC(N)=O | -0.574 | -0.587 | >99
COCC(N)C=C(N)O: COCC(N)CC(N)=O | -0.908 | -0.905 | >99
COCC(N)CN=C(C)O: COCC(N)CNC(C)=O | -0.505 | -0.559 | >99
C=C(O)NCC(N)COC: COCC(N)CNC(C)=O | -1.041 | -1.112 | >99
COCC(N)C=[N+]([O-])O: COCC(N)C[N+](=O)[O-] | -0.541 | -0.540 | >99
CS(=O)(=O)CC(N)C=C(N)O: CS(=O)(=O)CC(N)CC(N)=O | -0.853 | -0.849 | >99
CS(=O)(=O)CC(N)CC(=N)O: CS(=O)(=O)CC(N)CC(N)=O | -0.531 | -0.545 | >99
CSCC(N)C=C(O)O: CSCC(N)CC(=O)O | -0.845 | -0.835 | >99
CSCC(N)CN=C(C)O: CSCC(N)CNC(C)=O | -0.548 | -0.599 | >99
C=C(O)NCC(N)CSC: CSCC(N)CNC(C)=O | -1.046 | -1.130 | >99
C=C(O)OCC(N)CSC: CSCC(N)COC(C)=O | -1.160 | -1.184 | >99
CSCC(N)C=[N+]([O-])O: CSCC(N)C[N+](=O)[O-] | -0.529 | -0.529 | >99
N#CCC(N)C=C(O)O: N#CCC(N)CC(=O)O | -0.860 | -0.878 | >99
N#CCC(N)C=C(N)O: N#CCC(N)CC(N)=O | -0.815 | -0.831 | >99
N#CCC(N)CC(=N)O: N#CCC(N)CC(N)=O | -0.569 | -0.556 | >99
NC(O)=CC(N)CC(F)(F)F: NC(=O)CC(N)CC(F)(F)F | -0.898 | -0.903 | >99
N=C(O)CC(N)CC(F)(F)F: NC(=O)CC(N)CC(F)(F)F | -0.583 | -0.570 | >99